**Bonds broken and formed, calculated (isolated molecules, 298.15 K, bond dissociation enthalpies in kJ/mol, ±2 kJ/mol)**

CN(CCl)C(=O)CCN + hydrogen fluoride (F) -> CN(CCl)C(=O)CCF + ammonia (N); broken C-N in CN(CCl)C(=O)CCN 366.7, F-H in hydrogen fluoride (F) 570.3; formed C-F in CN(CCl)C(=O)CCF 471.9, N-H in ammonia (N) 448.6; ΔH 937.0 - 920.5 = 16.5 kJ/mol